**Calculated vibrations (gas phase, harmonic)**

O=C1C=C(Br)C(=O)O1, C4HBrO3

Vibrational wavenumbers, cm⁻¹: 137, 167, 174, 305, 362, 437, 605, 657, 711, 753, 775, 885, 916, 968, 1100, 1248, 1288, 1638, 1841, 1903, 3267
Zero-point energy: 120.5 kJ/mol
Entropy at 298.15 K (vibrations below 60 cm^-1 counted as 60): 351.8 J/(mol K)
Rotational constants (GHz): 3.285, 0.857, 0.679

C#Cc1cccc2ncoc12, C9H5NO

Vibrational wavenumbers, cm⁻¹: 118, 119, 220, 260, 367, 374, 451, 527, 556, 591, 625, 630, 651, 664, 668, 760, 813, 858, 885, 923, 928, 988, 1027, 1069, 1116, 1175, 1208, 1273, 1284, 1330, 1375, 1454, 1522, 1564, 1644, 1664, 2172, 3197, 3211, 3221, 3280, 3463
Zero-point energy: 300.4 kJ/mol
Entropy at 298.15 K (vibrations below 60 cm^-1 counted as 60): 369.7 J/(mol K)
Rotational constants (GHz): 1.831, 1.186, 0.720

O=C1CC[C@@H](Cl)C[C@@H]1C1CC1, C9H13ClO

Vibrational wavenumbers, cm⁻¹: 67, 70, 93, 148, 175, 222, 276, 345, 354, 417, 421, 455, 567, 590, 652, 749, 764, 798, 825, 836, 881, 912, 922, 957, 986, 1000, 1052, 1058, 1076, 1084, 1110, 1130, 1141, 1157, 1199, 1201, 1216, 1228, 1258, 1285, 1297, 1342, 1344, 1361, 1380, 1384, 1447, 1475, 1478, 1482, 1495, 1521, 1773, 3015, 3028, 3034, 3052, 3099, 3104, 3109, 3128, 3139, 3148, 3170, 3228, 3242
Zero-point energy: 538.0 kJ/mol
Entropy at 298.15 K (vibrations below 60 cm^-1 counted as 60): 425.3 J/(mol K)
Rotational constants (GHz): 1.399, 0.719, 0.549

NC(=O)N(c1c[nH]nn1)S(=O)(=O)[C@@H]1CCSC1, C7H11N5O3S2

Vibrational wavenumbers, cm⁻¹: 31, 36, 50, 53, 84, 93, 100, 152, 154, 225, 240, 262, 308, 359, 364, 396, 408, 430, 466, 486, 497, 572, 580, 606, 625, 657, 696, 704, 740, 754, 762, 804, 816, 888, 906, 927, 935, 983, 1004, 1032, 1038, 1053, 1081, 1082, 1118, 1132, 1150, 1188, 1198, 1237, 1251, 1272, 1300, 1310, 1333, 1336, 1358, 1364, 1375, 1417, 1484, 1499, 1502, 1508, 1610, 1621, 1799, 3060, 3073, 3076, 3091, 3120, 3136, 3146, 3303, 3572, 3667, 3722
Zero-point energy: 548.9 kJ/mol
Entropy at 298.15 K (vibrations below 60 cm^-1 counted as 60): 541.5 J/(mol K)
Rotational constants (GHz): 0.603, 0.298, 0.264

CC(=O)CN(C=O)CC1CC1, C8H13NO2

Vibrational wavenumbers, cm⁻¹: 18, 40, 46, 87, 102, 131, 195, 263, 289, 325, 338, 354, 434, 450, 456, 624, 694, 786, 823, 828, 842, 859, 910, 929, 964, 996, 1025, 1034, 1056, 1076, 1085, 1139, 1177, 1202, 1206, 1220, 1226, 1280, 1330, 1354, 1384, 1402, 1429, 1436, 1443, 1471, 1473, 1475, 1487, 1503, 1519, 1744, 1787, 2997, 3033, 3044, 3058, 3087, 3110, 3116, 3136, 3149, 3165, 3167, 3227, 3244
Zero-point energy: 534.0 kJ/mol
Entropy at 298.15 K (vibrations below 60 cm^-1 counted as 60): 458.0 J/(mol K)
Rotational constants (GHz): 1.360, 0.813, 0.590